# Conformers of O=C[C@H]1CCC[C@H](CO)N1, calculated (gas phase, atoms numbered as in the SMILES, hydrogens last, ±0.4 kJ/mol)

{"conformer": "1", "shape": "O1-C2-C3-C4 10°; C6-C7-C8-O9 -177°; C7-C8-O9-H22 33°; C2 on C3 equatorial; C8 on C7 axial; hydrogen bond O9-H···N10 2.15 Å", "relative_energy_kj_per_mol": 0.00}
{"conformer": "2", "shape": "O1-C2-C3-C4 100°; C6-C7-C8-O9 180°; C7-C8-O9-H22 174°; C2 on C3 equatorial; C8 on C7 axial", "relative_energy_kj_per_mol": 3.67}
{"conformer": "3", "shape": "O1-C2-C3-C4 96°; C6-C7-C8-O9 -180°; C7-C8-O9-H22 -72°; C2 on C3 equatorial; C8 on C7 axial", "relative_energy_kj_per_mol": 5.74}
{"conformer": "4", "shape": "O1-C2-C3-C4 -138°; C6-C7-C8-O9 61°; C7-C8-O9-H22 64°; C2 on C3 equatorial; C8 on C7 axial", "relative_energy_kj_per_mol": 8.39}
{"conformer": "5", "shape": "O1-C2-C3-C4 -126°; C6-C7-C8-O9 -63°; C7-C8-O9-H22 -40°; hydrogen bond O9-H···N10 2.24 Å; hydrogen bond N10-H···O1 2.24 Å", "relative_energy_kj_per_mol": 9.84}